Computed bond strengths (isolated molecules, 298.15 K, ±0.02 eV)

CCc1ccc(Cc2ccccc2)nn1

| bond | radicals formed | bond dissociation enthalpy (eV) |
| --- | --- | --- |
| C-C | methyl radical ([CH3]) + [CH2]c1ccc(Cc2ccccc2)nn1 | 3.452 |
| C-C | ethyl radical ([CH2]C) + [c]1ccc(Cc2ccccc2)nn1 | 4.359 |
| C-C | CCc1cc[c]nn1 + benzyl radical ([CH2]c1ccccc1) | 3.871 |
| C-C | [CH2]c1ccc(CC)nn1 + phenyl radical ([c]1ccccc1) | 4.028 |
| C-H | [CH2]Cc1ccc(Cc2ccccc2)nn1 + hydrogen atom ([H]) | 4.410 |
| C-H | C[CH]c1ccc(Cc2ccccc2)nn1 + hydrogen atom ([H]) | 3.830 |
| C-H | CCc1[c]cc(Cc2ccccc2)nn1 + hydrogen atom ([H]) | 4.796 |
| C-H | CCc1c[c]c(Cc2ccccc2)nn1 + hydrogen atom ([H]) | 4.809 |
| C-H | CCc1ccc([CH]c2ccccc2)nn1 + hydrogen atom ([H]) | 3.585 |
| C-H | CCc1ccc(Cc2[c]cccc2)nn1 + hydrogen atom ([H]) | 4.878 |
| C-H | CCc1ccc(Cc2c[c]ccc2)nn1 + hydrogen atom ([H]) | 4.880 |
| C-H | CCc1ccc(Cc2cc[c]cc2)nn1 + hydrogen atom ([H]) | 4.895 |

CCc1ccc(Cl)nn1

| bond | radicals formed | bond dissociation enthalpy (eV) |
| --- | --- | --- |
| C-C | methyl radical ([CH3]) + [CH2]c1ccc(Cl)nn1 | 3.456 |
| C-C | ethyl radical ([CH2]C) + Clc1cc[c]nn1 | 4.409 |
| C-Cl | CCc1cc[c]nn1 + chlorine atom ([Cl]) | 4.027 |
| C-H | [CH2]Cc1ccc(Cl)nn1 + hydrogen atom ([H]) | 4.412 |
| C-H | C[CH]c1ccc(Cl)nn1 + hydrogen atom ([H]) | 3.820 |
| C-H | CCc1[c]cc(Cl)nn1 + hydrogen atom ([H]) | 4.820 |
| C-H | CCc1c[c]c(Cl)nn1 + hydrogen atom ([H]) | 4.878 |

CCc1ccc(F)nn1

| bond | radicals formed | bond dissociation enthalpy (eV) |
| --- | --- | --- |
| C-C | methyl radical ([CH3]) + [CH2]c1ccc(F)nn1 | 3.471 |
| C-C | ethyl radical ([CH2]C) + Fc1cc[c]nn1 | 4.415 |
| C-F | CCc1cc[c]nn1 + fluorine atom ([F]) | 5.435 |
| C-H | [CH2]Cc1ccc(F)nn1 + hydrogen atom ([H]) | 4.410 |
| C-H | C[CH]c1ccc(F)nn1 + hydrogen atom ([H]) | 3.842 |
| C-H | CCc1[c]cc(F)nn1 + hydrogen atom ([H]) | 4.834 |
| C-H | CCc1c[c]c(F)nn1 + hydrogen atom ([H]) | 4.893 |

CCc1ccc(N(C)C)nn1

| bond | radicals formed | bond dissociation enthalpy (eV) |
| --- | --- | --- |
| C-C | methyl radical ([CH3]) + [CH2]c1ccc(N(C)C)nn1 | 3.389 |
| C-C | ethyl radical ([CH2]C) + CN(C)c1cc[c]nn1 | 4.369 |
| C-N | CCc1cc[c]nn1 + C[N]C | 4.184 |
| C-N | CCc1ccc([N]C)nn1 + methyl radical ([CH3]) | 3.214 |
| C-H | [CH2]Cc1ccc(N(C)C)nn1 + hydrogen atom ([H]) | 4.401 |
| C-H | C[CH]c1ccc(N(C)C)nn1 + hydrogen atom ([H]) | 3.791 |
| C-H | CCc1[c]cc(N(C)C)nn1 + hydrogen atom ([H]) | 4.781 |
| C-H | CCc1c[c]c(N(C)C)nn1 + hydrogen atom ([H]) | 4.708 |
| C-H | [CH2]N(C)c1ccc(CC)nn1 + hydrogen atom ([H]) | 3.924 |

CCc1ccc(N)nn1

| bond | radicals formed | bond dissociation enthalpy (eV) |
| --- | --- | --- |
| C-C | methyl radical ([CH3]) + [CH2]c1ccc(N)nn1 | 3.407 |
| C-C | ethyl radical ([CH2]C) + Nc1cc[c]nn1 | 4.368 |
| C-N | CCc1cc[c]nn1 + amino radical ([NH2]) | 4.576 |
| C-H | [CH2]Cc1ccc(N)nn1 + hydrogen atom ([H]) | 4.403 |
| C-H | C[CH]c1ccc(N)nn1 + hydrogen atom ([H]) | 3.802 |
| C-H | CCc1[c]cc(N)nn1 + hydrogen atom ([H]) | 4.799 |
| C-H | CCc1c[c]c(N)nn1 + hydrogen atom ([H]) | 4.785 |
| N-H | CCc1ccc([NH])nn1 + hydrogen atom ([H]) | 4.122 |

CCc1ccc(NC(C)=O)nn1

| bond | radicals formed | bond dissociation enthalpy (eV) |
| --- | --- | --- |
| C-C | methyl radical ([CH3]) + [CH2]c1ccc(NC(C)=O)nn1 | 3.433 |
| C-C | ethyl radical ([CH2]C) + CC(=O)Nc1cc[c]nn1 | 4.402 |
| C-N | CCc1cc[c]nn1 + CC([NH])=O | 4.852 |
| C-N | CCc1ccc([NH])nn1 + acetyl radical (C[C]=O) | 3.811 |
| C-C | CCc1ccc(N[C]=O)nn1 + methyl radical ([CH3]) | 3.867 |
| C-H | [CH2]Cc1ccc(NC(C)=O)nn1 + hydrogen atom ([H]) | 4.411 |
| C-H | C[CH]c1ccc(NC(C)=O)nn1 + hydrogen atom ([H]) | 3.818 |
| C-H | CCc1[c]cc(NC(C)=O)nn1 + hydrogen atom ([H]) | 4.828 |
| C-H | CCc1c[c]c(NC(C)=O)nn1 + hydrogen atom ([H]) | 4.884 |
| N-H | CCc1ccc([N]C(C)=O)nn1 + hydrogen atom ([H]) | 4.580 |
| C-H | [CH2]C(=O)Nc1ccc(CC)nn1 + hydrogen atom ([H]) | 4.249 |

CCc1ccc(OC)nn1

| bond | radicals formed | bond dissociation enthalpy (eV) |
| --- | --- | --- |
| C-C | methyl radical ([CH3]) + [CH2]c1ccc(OC)nn1 | 3.437 |
| C-C | ethyl radical ([CH2]C) + COc1cc[c]nn1 | 4.372 |
| C-O | CCc1cc[c]nn1 + methoxy radical (C[O]) | 4.550 |
| C-O | CCc1ccc([O])nn1 + methyl radical ([CH3]) | 3.249 |
| C-H | [CH2]Cc1ccc(OC)nn1 + hydrogen atom ([H]) | 4.404 |
| C-H | C[CH]c1ccc(OC)nn1 + hydrogen atom ([H]) | 3.821 |
| C-H | CCc1[c]cc(OC)nn1 + hydrogen atom ([H]) | 4.813 |
| C-H | CCc1c[c]c(OC)nn1 + hydrogen atom ([H]) | 4.878 |
| C-H | [CH2]Oc1ccc(CC)nn1 + hydrogen atom ([H]) | 4.291 |

CCc1ccc(S(C)(=O)=O)nn1

| bond | radicals formed | bond dissociation enthalpy (eV) |
| --- | --- | --- |
| C-C | methyl radical ([CH3]) + [CH2]c1ccc(S(C)(=O)=O)nn1 | 3.466 |
| C-C | ethyl radical ([CH2]C) + CS(=O)(=O)c1cc[c]nn1 | 4.432 |
| C-S | CCc1cc[c]nn1 + C[S](=O)=O | 3.343 |
| C-S | CCc1ccc([S](=O)=O)nn1 + methyl radical ([CH3]) | 3.217 |
| C-H | [CH2]Cc1ccc(S(C)(=O)=O)nn1 + hydrogen atom ([H]) | 4.418 |
| C-H | C[CH]c1ccc(S(C)(=O)=O)nn1 + hydrogen atom ([H]) | 3.820 |
| C-H | CCc1[c]cc(S(C)(=O)=O)nn1 + hydrogen atom ([H]) | 4.842 |
| C-H | CCc1c[c]c(S(C)(=O)=O)nn1 + hydrogen atom ([H]) | 4.941 |
| C-H | [CH2]S(=O)(=O)c1ccc(CC)nn1 + hydrogen atom ([H]) | 4.546 |